Bonds broken and formed (calculated, isolated molecules, 298.15 K, bond dissociation enthalpies in kJ/mol, ±2 kJ/mol):

COCC(N)CC(F)(F)F + hydrogen bromide, Br -> COCC(Br)CC(F)(F)F + ammonia, N
Broken: C-N in COCC(N)CC(F)(F)F 365.7, Br-H in hydrogen bromide, Br 364.7
Formed: C-Br in COCC(Br)CC(F)(F)F 288.7, N-H in ammonia, N 448.6
ΔH = 730.4 - 737.3 = -6.9 kJ/mol

O=C(NCCl)NCCl + bromine, BrBr -> O=C(NCCl)NC(Cl)Br + hydrogen bromide, Br
Broken: C-H in O=C(NCCl)NCCl 402.0, Br-Br in bromine, BrBr 192.5
Formed: C-Br in O=C(NCCl)NC(Cl)Br 257.2, H-Br in hydrogen bromide, Br 364.7
ΔH = 594.5 - 621.9 = -27.4 kJ/mol